## Conformers of C=C(C)[C@@H]1CCC=C1COC (calculated, gas phase, atoms numbered as in the SMILES, hydrogens last, ±0.004 eV)

{"conformer": "1", "shape": "C1-C2-C4-C5 -129°; C7-C8-C9-O10 125°; C8-C9-O10-C11 -67°", "delta_e_ev": 0.000}
{"conformer": "2", "shape": "C1-C2-C4-C5 -128°; C7-C8-C9-O10 127°; C8-C9-O10-C11 175°", "delta_e_ev": 0.007}
{"conformer": "3", "shape": "C1-C2-C4-C5 96°; C7-C8-C9-O10 -1°; C8-C9-O10-C11 -179°", "delta_e_ev": 0.031}
{"conformer": "4", "shape": "C1-C2-C4-C5 -123°; C7-C8-C9-O10 -9°; C8-C9-O10-C11 -80°", "delta_e_ev": 0.035}
{"conformer": "5", "shape": "C1-C2-C4-C5 95°; C7-C8-C9-O10 -8°; C8-C9-O10-C11 -81°", "delta_e_ev": 0.048}